Computed heats of reaction (isolated molecules, 298.15 K, machine-learned potential, ±2 kJ/mol)

reaction,type,heat of reaction (kJ/mol)
CCCC(C)CC + ClCl → CCCC(C)CCCl + Cl,chlorination of a saturated carbon,-122.0
CCCC(C)CC + C → CC + CCCCCC,exchange of groups with methane,13.3
CCCC(C)CC + ClCl → CCC(C)CCCCl + Cl,chlorination of a saturated carbon,-121.1
CCCC(C)CC + C → CCC + CCCCC,exchange of groups with methane,13.5